Conformers of FC(F)c1ccccc1N[C@H]1CCCCSC1, computed (isolated molecules, atoms numbered as in the SMILES, hydrogens last, ±0.4 kJ/mol)

conformer	shape	energy above the lowest (kJ/mol)
1	F1-C2-C4-C5 -118°; C8-C9-N10-C11 -19°; C9-N10-C11-C12 168°	0.00
2	F1-C2-C4-C5 0°; C8-C9-N10-C11 5°; C9-N10-C11-C12 155°	0.97
3	F1-C2-C4-C5 1°; C8-C9-N10-C11 -46°; C9-N10-C11-C12 176°	3.15
4	F1-C2-C4-C5 32°; C8-C9-N10-C11 108°; C9-N10-C11-C12 173°	4.41
5	F1-C2-C4-C5 87°; C8-C9-N10-C11 -113°; C9-N10-C11-C12 48°	11.75